Calculated positions (Å) and forces (eV/Å, ±0.009), a distorted molecule. Atoms in the order of the SMILES, hydrogens last

C=C[C@@H](O/C=C/NC(C)=O)c1ccccc1

Energy above the relaxed shape: 1.336 eV

{"atoms": ["C", "C", "C", "O", "C", "C", "N", "C", "C", "O", "C", "C", "C", "C", "C", "C", "H", "H", "H", "H", "H", "H", "H", "H", "H", "H", "H", "H", "H", "H", "H"],
 "positions": [[-0.745, 2.518, -3.318], [-0.96, 2.441, -2.007], [-0.324, 1.407, -1.132], [0.367, 2.121, -0.109], [1.254, 1.41, 0.638], [1.52, 0.104, 0.549], [2.477, -0.513, 1.366], [2.759, -1.845, 1.266], [3.775, -2.363, 2.252], [2.106, -2.711, 0.287], [-1.365, 0.47, -0.559], [-1.626, -0.746, -1.182], [-2.61, -1.596, -0.688], [-3.338, -1.232, 0.44], [-3.079, -0.017, 1.067], [-2.098, 0.832, 0.57], [-1.244, 3.258, -3.927], [-0.067, 1.838, -3.815], [-1.64, 3.123, -1.511], [0.399, 0.831, -1.72], [1.757, 2.05, 1.35], [1.03, -0.582, -0.122], [2.964, 0.033, 2.053], [4.333, -1.57, 2.747], [3.256, -2.953, 3.005], [4.462, -3.02, 1.727], [-1.052, -1.035, -2.054], [-2.798, -2.542, -1.174], [-4.097, -1.894, 0.831], [-3.64, 0.266, 1.946], [-1.886, 1.771, 1.062]],
 "forces": [[-0.017, 0.013, 0.046], [0.011, 0.031, -0.03], [-0.069, -0.078, -0.1], [0.184, -0.062, 0.174], [-0.043, 0.067, -0.023], [-0.161, 0.046, -0.16], [-0.173, -1.509, -0.636], [-3.107, -3.237, -4.397], [-0.36, -0.271, -0.519], [3.634, 5.045, 5.52], [-0.012, -0.017, 0.033], [0.011, -0.002, -0.035], [-0.011, 0.025, 0.034], [0.013, -0.005, -0.027], [-0.023, -0.015, 0.022], [0.016, -0.001, -0.024], [-0.001, -0.005, 0.002], [0.014, -0.015, -0.014], [0.001, -0.011, -0.002], [-0.003, 0.009, 0.01], [0.007, 0.038, 0.017], [0.043, -0.075, 0.021], [0.1, -0.015, 0.098], [-0.061, 0.074, -0.068], [-0.01, -0.039, 0.013], [0.001, -0.012, 0.028], [0.002, -0.004, 0.015], [0.007, -0.002, -0.003], [0.002, 0.008, 0.0], [0.004, 0.004, -0.005], [-0.002, 0.014, 0.01]]}

Bond to hydrogen, length, relaxed length, force on H away from its neighbour:
C1–H17 1.081 1.081 -0.004
C1–H18 1.081 1.081 0.025
C2–H19 1.083 1.083 -0.008
C3–H20 1.096 1.096 -0.012
C5–H21 1.081 1.081 0.037
C6–H22 1.077 1.077 0.015
N7–H23 1.004 1.004 0.107
C9–H24 1.089 1.089 -0.008
C9–H25 1.088 1.088 0.035
C9–H26 1.086 1.086 -0.006
C12–H27 1.083 1.083 -0.010
C13–H28 1.080 1.080 0.002
C14–H29 1.080 1.080 -0.006
C15–H30 1.080 1.080 -0.005
C16–H31 1.081 1.081 0.016